# Bond lengths and angles, calculated (isolated molecules, atoms numbered as in the SMILES, hydrogens last)

## CC(C)c1c(C(=O)O)ccc2nnsc12

bond	length (Å)
C1-C2	1.529
C2-C3	1.529
C2-C4	1.514
C4:C5	1.396
C5-C6	1.491
C6=O7	1.205
C6-O8	1.349
C5:C9	1.415
C9:C10	1.372
C10:C11	1.398
C11:N12	1.381
N12:N13	1.270
N13:S14	1.706
S14:C15	1.715
C15:C4	1.413
C15:C11	1.403
C1-H16	1.090
C1-H17	1.091
C1-H18	1.088
C2-H19	1.085
C3-H20	1.089
C3-H21	1.090
C3-H22	1.090
O8-H23	0.966
C9-H24	1.079
C10-H25	1.079

angle	value (degrees)
C1-C2-C3	111.6
C1-C2-C4	110.6
C3-C2-C4	112.5
C2-C4-C5	123.5
C2-C4-C15	121.2
C5-C4-C15	115.2
C4-C5-C6	121.1
C4-C5-C9	122.5
C6-C5-C9	116.4
C5-C6-O7	126.0
C5-C6-O8	112.0
O7-C6-O8	122.0
C5-C9-C10	121.4
C9-C10-C11	117.4

## CC(C)c1c(C(C)(C)CCN)cnnc1N(C)c1csnn1

bond	length (Å)
C1-C2	1.530
C2-C3	1.531
C2-C4	1.519
C4:C5	1.404
C5-C6	1.535
C6-C7	1.539
C6-C8	1.535
C6-C9	1.547
C9-C10	1.525
C10-N11	1.468
C5:C12	1.402
C12:N13	1.329
N13:N14	1.323
N14:C15	1.328
C15-N16	1.428
N16-C17	1.466
N16-C18	1.392
C18:C19	1.378
C19:S20	1.683
S20:N21	1.669
N21:N22	1.292
C15:C4	1.408
N22:C18	1.366
C1-H23	1.091
C1-H24	1.090
C1-H25	1.086
C2-H26	1.082
C3-H27	1.091
C3-H28	1.087
C3-H29	1.090
C7-H30	1.090
C7-H31	1.086
C7-H32	1.091
C8-H33	1.090
C8-H34	1.089
C8-H35	1.089
C9-H36	1.094
C9-H37	1.087
C10-H38	1.090
C10-H39	1.095
N11-H40	1.012
N11-H41	1.013
C12-H42	1.078
C17-H43	1.085
C17-H44	1.088
C17-H45	1.090
C19-H46	1.079

angle	value (degrees)
C1-C2-C3	111.2
C1-C2-C4	114.9
C3-C2-C4	111.1
C2-C4-C5	124.3
C2-C4-C15	120.8
C5-C4-C15	114.9
C4-C5-C6	125.6
C4-C5-C12	115.7
C6-C5-C12	118.7
C5-C6-C7	110.3
C5-C6-C8	111.8
C5-C6-C9	111.6
C7-C6-C8	105.4
C7-C6-C9	110.1

## CC(C)c1c(C(F)(F)F)ccc(Cl)c1[P@](CCO)CCNC#N

bond	length (Å)
C1-C2	1.531
C2-C3	1.532
C2-C4	1.528
C4:C5	1.410
C5-C6	1.511
C6-F7	1.337
C6-F8	1.342
C6-F9	1.340
C5:C10	1.389
C10:C11	1.380
C11:C12	1.385
C12-Cl13	1.738
C12:C14	1.404
C14-P15	1.851
P15-C16	1.849
C16-C17	1.530
C17-O18	1.411
P15-C19	1.854
C19-C20	1.528
C20-N21	1.470
N21-C22	1.335
C22#N23	1.163
C14:C4	1.422
C1-H24	1.091
C1-H25	1.087
C1-H26	1.090
C2-H27	1.082
C3-H28	1.091
C3-H29	1.087
C3-H30	1.090
C10-H31	1.078
C11-H32	1.079
C16-H33	1.092
C16-H34	1.090
C17-H35	1.093
C17-H36	1.091
O18-H37	0.965
C19-H38	1.090
C19-H39	1.094
C20-H40	1.089
C20-H41	1.089
N21-H42	1.009

angle	value (degrees)
C1-C2-C3	113.1
C1-C2-C4	113.1
C3-C2-C4	113.9
C2-C4-C5	118.5
C2-C4-C14	123.1
C5-C4-C14	118.4
C4-C5-C6	122.1
C4-C5-C10	121.7
C6-C5-C10	116.2
C5-C6-F7	111.8
C5-C6-F8	112.4
C5-C6-F9	112.6
F7-C6-F8	106.2
F7-C6-F9	106.3

## CC(C)c1c(/C=N\O)ncc2c1C[C@H]2C

bond	length (Å)
C1-C2	1.525
C2-C3	1.530
C2-C4	1.511
C4:C5	1.421
C5-C6	1.468
C6=N7	1.292
N7-O8	1.363
C5:N9	1.349
N9:C10	1.340
C10:C11	1.375
C11:C12	1.390
C12-C13	1.521
C13-C14	1.574
C14-C15	1.516
C12:C4	1.383
C14-C11	1.519
C1-H16	1.089
C1-H17	1.090
C1-H18	1.090
C2-H19	1.091
C3-H20	1.089
C3-H21	1.090
C3-H22	1.091
C6-H23	1.079
O8-H24	0.988
C10-H25	1.082
C13-H26	1.088
C13-H27	1.090
C14-H28	1.090
C15-H29	1.089
C15-H30	1.090
C15-H31	1.090

angle	value (degrees)
C1-C2-C3	110.4
C1-C2-C4	112.4
C3-C2-C4	110.1
C2-C4-C5	122.8
C2-C4-C12	124.0
C5-C4-C12	113.1
C4-C5-C6	120.2
C4-C5-N9	123.9
C6-C5-N9	115.9
C5-C6-N7	130.0
C6-N7-O8	118.4
C5-N9-C10	121.2
N9-C10-C11	118.5
C10-C11-C12	120.5

## CC(C)c1c(CN)ccc2ccccc12

bond	length (Å)
C1-C2	1.531
C2-C3	1.531
C2-C4	1.520
C4:C5	1.388
C5-C6	1.510
C6-N7	1.467
C5:C8	1.415
C8:C9	1.366
C9:C10	1.412
C10:C11	1.418
C11:C12	1.368
C12:C13	1.410
C13:C14	1.372
C14:C15	1.423
C15:C4	1.436
C15:C10	1.424
C1-H16	1.090
C1-H17	1.087
C1-H18	1.091
C2-H19	1.087
C3-H20	1.087
C3-H21	1.089
C3-H22	1.091
C6-H23	1.091
C6-H24	1.095
N7-H25	1.012
N7-H26	1.012
C8-H27	1.083
C9-H28	1.082
C11-H29	1.082
C12-H30	1.081
C13-H31	1.081
C14-H32	1.076

angle	value (degrees)
C1-C2-C3	113.0
C1-C2-C4	113.3
C3-C2-C4	113.3
C2-C4-C5	119.1
C2-C4-C15	122.3
C5-C4-C15	118.5
C4-C5-C6	122.9
C4-C5-C8	120.6
C6-C5-C8	116.5
C5-C6-N7	110.6
C5-C8-C9	121.5
C8-C9-C10	119.9
C9-C10-C11	120.2
C9-C10-C15	119.6

## CC(C)c1c(CO)cnn1C(=O)CC1CC1

bond	length (Å)
C1-C2	1.526
C2-C3	1.530
C2-C4	1.502
C4:C5	1.381
C5-C6	1.494
C6-O7	1.424
C5:C8	1.417
C8:N9	1.313
N9:N10	1.365
N10-C11	1.415
C11=O12	1.206
C11-C13	1.506
C13-C14	1.512
C14-C15	1.502
C15-C16	1.505
N10:C4	1.384
C16-C14	1.500
C1-H17	1.089
C1-H18	1.090
C1-H19	1.088
C2-H20	1.088
C3-H21	1.088
C3-H22	1.090
C3-H23	1.090
C6-H24	1.093
C6-H25	1.086
O7-H26	0.960
C8-H27	1.079
C13-H28	1.087
C13-H29	1.089
C14-H30	1.080
C15-H31	1.080
C15-H32	1.079
C16-H33	1.080
C16-H34	1.079

angle	value (degrees)
C1-C2-C3	110.4
C1-C2-C4	112.6
C3-C2-C4	110.3
C2-C4-C5	131.5
C2-C4-N10	123.2
C5-C4-N10	105.3
C4-C5-C6	130.1
C4-C5-C8	105.1
C6-C5-C8	124.7
C5-C6-O7	113.3
C5-C8-N9	112.7
C8-N9-N10	104.4
N9-N10-C11	118.1
N9-N10-C4	112.5